Molecules in contact (computed, gas phase, best geometry found, against the relaxed molecules far apart, ±0.4 kJ/mol)

pair                                     energy gained on contact (kJ/mol)  closest contact
ethane (CC) with hydrazine (NN)          7.9                                H···H 2.39 Å
CC(C)C=O with methylamine (CN)           17.6                               O···H 2.27 Å
furan (c1ccoc1) with c1cnc[nH]1          19.4                               C···H 2.55 Å
CC(=S)B(O)O with hydrogen cyanide (C#N)  22.6                               H···N 1.98 Å
N/C=C/C=C/F with acetone (CC(C)=O)       24.9                               H···O 2.38 Å
NC(=O)CCl with methylamine (CN)          39.9                               H···N 1.97 Å